Isomers, computed (gas phase, 298.15 K, ±1.5 kJ/mol)

**C7H8F3NOS**

{"isomer": "N[C@@H](Cc1cccs1)OC(F)(F)F", "relative_enthalpy_kj_per_mol": 0.0}
{"isomer": "C=C[C@@H](S/C=C\\C(N)=O)C(F)(F)F", "relative_enthalpy_kj_per_mol": 67.8}
{"isomer": "N[C@@H](COC(F)(F)F)c1cccs1", "relative_enthalpy_kj_per_mol": 27.1}
{"isomer": "CN(C)c1ccc(OC(F)(F)F)s1", "relative_enthalpy_kj_per_mol": 104.9}

**C5H8O3**

{"isomer": "COC(=C=O)CCO", "relative_enthalpy_kj_per_mol": 203.0}
{"isomer": "O=C(O)CC[C@@H]1CO1", "relative_enthalpy_kj_per_mol": 58.4}
{"isomer": "CC(=O)CCOC=O", "relative_enthalpy_kj_per_mol": 0.0}
{"isomer": "CC(=O)O/C=C/CO", "relative_enthalpy_kj_per_mol": 51.8}

**C15H23N3O3S**

{"isomer": "CN[C@@H]1c2cc(C(C)C)c(NN)c(S(C)(=O)=O)c2C[C@@H]1C=O", "relative_enthalpy_kj_per_mol": 7.1}
{"isomer": "CN[C@@H]1c2cc(C(C)C)c(NN)c(S(C)(=O)=O)c2C[C@H]1C=O", "relative_enthalpy_kj_per_mol": 0.0}